Bond strengths, computed (isolated molecules, 298.15 K, ±0.6 kcal/mol)

**CP(C)OCC(=O)N(CC(=O)c1ncon1)C(N)=O**

bond: radicals formed, bond dissociation enthalpy (kcal/mol)
- C-O: CP(C)[O] + [CH2]C(=O)N(CC(=O)c1ncon1)C(N)=O, 52.2
- C-P: [CH3] + C[P]OCC(=O)N(CC(=O)c1ncon1)C(N)=O, 75.1
- C-C: [CH2]OP(C)C + NC(=O)N([C]=O)CC(=O)c1ncon1, 84.8
- C-C: [CH2]N(C(N)=O)C(=O)COP(C)C + O=[C]c1ncon1, 85.8
- C-H: CP(C)O[CH]C(=O)N(CC(=O)c1ncon1)C(N)=O + [H], 88.4
- C-H: CP(C)OCC(=O)N([CH]C(=O)c1ncon1)C(N)=O + [H], 89.6
- O-P: C[P]C + NC(=O)N(CC(=O)c1ncon1)C(=O)C[O], 90.0
- C-N: CP(C)OCC(=O)[N]C(N)=O + [CH2]C(=O)c1ncon1, 91.5
- C-N: CP(C)OC[C]=O + NC(=O)[N]CC(=O)c1ncon1, 97.7
- C-N: CP(C)OCC(=O)[N]CC(=O)c1ncon1 + N[C]=O, 99.2
- C-H: [CH2]P(C)OCC(=O)N(CC(=O)c1ncon1)C(N)=O + [H], 99.3
- C-N: CP(C)OCC(=O)N([C]=O)CC(=O)c1ncon1 + [NH2], 101.5
- C-C: CP(C)OCC(=O)N(C[C]=O)C(N)=O + [c]1ncon1, 103.0
- N-H: CP(C)OCC(=O)N(CC(=O)c1ncon1)C([NH])=O + [H], 114.6
- C-H: CP(C)OCC(=O)N(CC(=O)c1n[c]on1)C(N)=O + [H], 119.9

**CP(C)Oc1ncno1**

- O-P: C[P]C + [O]c1ncno1, 70.5
- C-P: [CH3] + C[P]Oc1ncno1, 75.2
- C-O: CP(C)[O] + [c]1ncno1, 83.5
- C-H: [CH2]P(C)Oc1ncno1 + [H], 99.8
- C-H: CP(C)Oc1n[c]no1 + [H], 118.1

**CP(C)Oc1nnns1**

- O-P: C[P]C + [O]c1nnns1, 73.1
- C-P: [CH3] + C[P]Oc1nnns1, 75.4
- C-O: CP(C)[O] + [c]1nnns1, 76.6
- C-H: [CH2]P(C)Oc1nnns1 + [H], 99.7

**CP(C)SC1(Cl)CC1NCC(=O)c1ccc(C(=O)O)nn1**

- P-S: C[P]C + O=C(O)c1ccc(C(=O)CNC2CC2([S])Cl)nn1, 63.1
- C-S: CP(C)[S] + O=C(O)c1ccc(C(=O)CNC2C[C]2Cl)nn1, 66.6
- C-P: [CH3] + C[P]SC1(Cl)CC1NCC(=O)c1ccc(C(=O)O)nn1, 70.8
- C-H: CP(C)SC1(Cl)CC1N[CH]C(=O)c1ccc(C(=O)O)nn1 + [H], 72.3
- C-N: CP(C)SC1(Cl)CC1[NH] + [CH2]C(=O)c1ccc(C(=O)O)nn1, 73.6
- C-C: [CH2]NC1CC1(Cl)SP(C)C + O=[C]c1ccc(C(=O)O)nn1, 82.7
- C-Cl: CP(C)S[C]1CC1NCC(=O)c1ccc(C(=O)O)nn1 + [Cl], 83.7
- N-H: CP(C)SC1(Cl)CC1[N]CC(=O)c1ccc(C(=O)O)nn1 + [H], 93.1
- C-N: CP(C)SC1(Cl)[CH]C1 + [NH]CC(=O)c1ccc(C(=O)O)nn1, 93.1
- C-C: CP(C)SC1(Cl)CC1NC[C]=O + O=C(O)c1cc[c]nn1, 96.1
- C-H: CP(C)SC1(Cl)C[C]1NCC(=O)c1ccc(C(=O)O)nn1 + [H], 96.4
- C-H: [CH2]P(C)SC1(Cl)CC1NCC(=O)c1ccc(C(=O)O)nn1 + [H], 97.8
- C-C: CP(C)SC1(Cl)CC1NCC(=O)c1cc[c]nn1 + O=[C]O, 102.6
- C-H: CP(C)SC1(Cl)[CH]C1NCC(=O)c1ccc(C(=O)O)nn1 + [H], 106.0
- C-O: CP(C)SC1(Cl)CC1NCC(=O)c1ccc([C]=O)nn1 + [OH], 113.1
- O-H: CP(C)SC1(Cl)CC1NCC(=O)c1ccc(C([O])=O)nn1 + [H], 113.8
- C-H: CP(C)SC1(Cl)CC1NCC(=O)c1[c]cc(C(=O)O)nn1 + [H], 114.8
- C-H: CP(C)SC1(Cl)CC1NCC(=O)c1c[c]c(C(=O)O)nn1 + [H], 114.9